Conformers, calculated (isolated molecules, atoms numbered as in the SMILES, hydrogens last, machine-learned potential, ±0.4 kJ/mol)

CP(C)c1ncnc(OC[C@H]2CCC[C@H]2OC=O)c1F

conformer	shape	relative energy (kJ/mol)
1	C1-P2-C4-N5 19°; N7-C8-O9-C10 1°; C8-O9-C10-C11 178°; O9-C10-C11-C12 179°; C14-C15-O16-C17 -82°	0.00
2	C1-P2-C4-N5 21°; N7-C8-O9-C10 -1°; C8-O9-C10-C11 -80°; O9-C10-C11-C12 -176°; C14-C15-O16-C17 -83°	0.13
3	C1-P2-C4-N5 -19°; N7-C8-O9-C10 0°; C8-O9-C10-C11 -179°; O9-C10-C11-C12 67°; C14-C15-O16-C17 -79°	2.86
4	C1-P2-C4-N5 -21°; N7-C8-O9-C10 1°; C8-O9-C10-C11 -177°; O9-C10-C11-C12 62°; C14-C15-O16-C17 -153°	3.36

CP(C)c1ncnc(OC[C@H]2CCC[C@@H]2OC=O)c1F

conformer	shape	relative energy (kJ/mol)
1	C1-P2-C4-N5 119°; N7-C8-O9-C10 -1°; C8-O9-C10-C11 176°; O9-C10-C11-C12 -64°; C14-C15-O16-C17 171°	0.00
2	C1-P2-C4-N5 -17°; N7-C8-O9-C10 2°; C8-O9-C10-C11 -177°; O9-C10-C11-C12 60°; C14-C15-O16-C17 171°	4.20
3	C1-P2-C4-N5 21°; N7-C8-O9-C10 10°; C8-O9-C10-C11 168°; O9-C10-C11-C12 172°; C14-C15-O16-C17 149°	6.32
4	C1-P2-C4-N5 -20°; N7-C8-O9-C10 -9°; C8-O9-C10-C11 -74°; O9-C10-C11-C12 -169°; C14-C15-O16-C17 165°	6.59
5	C1-P2-C4-N5 -123°; N7-C8-O9-C10 -1°; C8-O9-C10-C11 180°; O9-C10-C11-C12 -177°; C14-C15-O16-C17 81°	8.52

c1coc(/N=N/[C@H]2CCCN2Cc2cnc[nH]2)c1

conformer	shape	relative energy (kJ/mol)
1	O3-C4-N5-N6 0°; N5-N6-C7-C8 115°; C10-N11-C12-C13 170°; N11-C12-C13-C14 137°	0.00
2	O3-C4-N5-N6 -1°; N5-N6-C7-C8 105°; C10-N11-C12-C13 70°; N11-C12-C13-C14 -134°	4.74
3	O3-C4-N5-N6 -180°; N5-N6-C7-C8 121°; C10-N11-C12-C13 70°; N11-C12-C13-C14 -137°	5.39
4	O3-C4-N5-N6 -179°; N5-N6-C7-C8 112°; C10-N11-C12-C13 69°; N11-C12-C13-C14 -137°	5.66
5	O3-C4-N5-N6 -2°; N5-N6-C7-C8 93°; C10-N11-C12-C13 135°; N11-C12-C13-C14 -135°; hydrogen bond N17-H···N6 2.10 Å	6.85

C[C@H]1CCC=C[C@H]1Cl

conformer	shape	relative energy (kJ/mol)
1	differs in other angles	0.00
2	differs in other angles	6.10

CC(=N)[S@](C)=O

conformer	shape	relative energy (kJ/mol)
1	C1-C2-S4-C5 -67°; hydrogen bond N3-H···O6 2.10 Å	0.00
2	C1-C2-S4-C5 130°	15.84
3	C1-C2-S4-C5 93°	16.63

CC(=O)O[C@H]1CC(=O)N(CN)C1

conformer	shape	relative energy (kJ/mol)
1	C1-C2-O4-C5 -179°; C2-O4-C5-C6 170°; C7-N9-C10-N11 100°; N9-C10-N11-H21 -60°	0.00
2	C1-C2-O4-C5 -180°; C2-O4-C5-C6 169°; C7-N9-C10-N11 -91°; N9-C10-N11-H21 -163°	0.19
3	C1-C2-O4-C5 -179°; C2-O4-C5-C6 80°; C7-N9-C10-N11 -81°; N9-C10-N11-H21 61°	0.67
4	C1-C2-O4-C5 -179°; C2-O4-C5-C6 174°; C7-N9-C10-N11 84°; N9-C10-N11-H21 -61°	1.03
5	C1-C2-O4-C5 -179°; C2-O4-C5-C6 79°; C7-N9-C10-N11 -92°; N9-C10-N11-H21 78°	1.28